## Enthalpies of isomers, calculated (gas phase, 298.15 K)

### C8H14O2 (±0.02 eV)

isomer: ΔH relative to the lowest isomer listed (eV)
CCC(=O)CCC(=O)CC: 0.000
CC(=O)CC(=O)CC(C)C: 0.080
CC(=O)[C@@H]1CCC[C@H](C)O1: 0.198
C=C[C@@H](OC(C)=O)C(C)C: 0.305
CCC/C=C/CC(=O)OC: 0.510
C1CO[C@@H]2COCC[C@H]2C1: 0.644
CC(=O)C[C@@H]1C[C@H]1CCO: 1.005
C=C[C@@H]1CCC[C@H](CO)O1: 1.016
C=C(C)C[C@@H](CC=O)OC: 1.470
OCCCO/C=C\C1CC1: 2.211
C=CCC(C=C)(OC)OC: 2.222
CO/C=C/[C@@H]1C[C@H]1COC: 2.697

### C10H17F3O3 (±0.011 eV)

CO[C@@H]1[C@@H](F)CC[C@@H]1C(F)(F)O[C@@H](C)CO: 0.000
CO[C@@H]1[C@@H](F)CC[C@@H]1C(F)(F)O[C@H](C)CO: 0.013
CO[C@@H]1[C@H](C(F)(F)O[C@@H](C)CO)CC[C@@H]1F: 0.089
CO[C@@H]1[C@H](C(F)(F)O[C@H](C)CO)CC[C@@H]1F: 0.112

### C12H13NO3 (±0.011 eV)

COc1ccc(/C=C/[C@@H](C=O)C(N)=O)cc1: 0.000
COc1ccc(/C=C\[C@@H](C=O)C(N)=O)cc1: 0.023

### C3H7N3O4 (±0.02 eV)

N[C@@H](C(=O)NCO)[N+](=O)[O-]: 0.000
NCOC(=O)[C@@H](N)[N+](=O)[O-]: 0.170
NCN[C@@H](C(=O)O)[N+](=O)[O-]: 0.202
NC(N)C(=O)OC[N+](=O)[O-]: 0.348
O=C(NCCO)N[N+](=O)[O-]: 0.545
COCNC(=O)N[N+](=O)[O-]: 0.890

### C10H13BBrNO3S (±0.012 eV)

C=C[C@@]1(C#N)CC[C@@H]2O[C@@H](B(O)O)S[C@]2(Br)C1: 0.000
C=C[C@@]1(C#N)CC[C@@H]2O[C@H](B(O)O)S[C@]2(Br)C1: 0.040
C=C[C@@]1(C#N)CC[C@@H]2O[C@H](B(O)O)S[C@@]2(Br)C1: 0.125
C=C[C@@]1(C#N)CC[C@H]2O[C@@H](B(O)O)S[C@@]2(Br)C1: 0.127

### C13H10ClF3O (±0.03 eV)

CCOc1ccc2c(C(F)(F)F)cc(Cl)cc2c1: 0.000
FC(F)(F)O[C@H]1C=C[C@@H](c2ccc(Cl)cc2)C=C1: 0.912
FC(F)(F)O/C=C/C=C/C=C/c1ccc(Cl)cc1: 1.371
C#Cc1cc(Cl)c2c(c1C(F)(F)F)COC[C@@H]2C: 2.109